Computed electron affinities of radicals (isolated molecules, 298.15 K, from a machine-learned potential, ±0.5 kcal/mol)

radical,anion,electron affinity (kcal/mol)
[O]C1(C=O)CCOC1,O=CC1([O-])CCOC1,63.0